# Bond dissociation enthalpies (computed, isolated molecules, 298.15 K, from a machine-learned potential, ±0.02 eV)

## N#CCNC(=O)CCl

bond	radicals formed	bond dissociation enthalpy (eV)
N-H	N#CC[N]C(=O)CCl + [H] (hydrogen atom)	4.825
C-C	[C]#N + [CH2]NC(=O)CCl	4.746
C-N	N#CC[NH] + O=[C]CCl	4.248
C-H	N#CCNC(=O)[CH]Cl + [H] (hydrogen atom)	4.040
C-N	[CH2]C#N + [NH]C(=O)CCl	3.798
C-C	N#CCN[C]=O + [CH2]Cl	3.751
C-H	N#C[CH]NC(=O)CCl + [H] (hydrogen atom)	3.691
C-Cl	[CH2]C(=O)NCC#N + [Cl] (chlorine atom)	3.457

## N#CCNC(=O)CO

bond	radicals formed	bond dissociation enthalpy (eV)
C-C	[C]#N + [CH2]NC(=O)CO	4.768
N-H	N#CC[N]C(=O)CO + [H] (hydrogen atom)	4.745
O-H	N#CCNC(=O)C[O] + [H] (hydrogen atom)	4.578
C-N	N#CC[NH] + O=[C]CO	4.264
C-O	[CH2]C(=O)NCC#N + [OH] (hydroxyl radical)	3.970
C-C	N#CCN[C]=O + [CH2]O	3.771
C-N	[CH2]C#N + [NH]C(=O)CO	3.712
C-H	N#C[CH]NC(=O)CO + [H] (hydrogen atom)	3.684
C-H	N#CCNC(=O)[CH]O + [H] (hydrogen atom)	3.680

## N#Cc1ccc(CC(=O)NCB(O)O)cc1

bond	radicals formed	bond dissociation enthalpy (eV)
B-O	N#Cc1ccc(CC(=O)NC[B]O)cc1 + [OH] (hydroxyl radical)	6.550
C-C	[C]#N + O=C(Cc1cc[c]cc1)NCB(O)O	5.773
O-H	N#Cc1ccc(CC(=O)NCB([O])O)cc1 + [H] (hydrogen atom)	5.016
C-H	N#Cc1c[c]c(CC(=O)NCB(O)O)cc1 + [H] (hydrogen atom)	4.997
C-H	N#Cc1[c]cc(CC(=O)NCB(O)O)cc1 + [H] (hydrogen atom)	4.996
N-H	N#Cc1ccc(CC(=O)[N]CB(O)O)cc1 + [H] (hydrogen atom)	4.568
C-B	[CH2]NC(=O)Cc1ccc(C#N)cc1 + O[B]O	4.354
C-C	N#Cc1cc[c]cc1 + [CH2]C(=O)NCB(O)O	4.330
C-N	N#Cc1ccc(C[C]=O)cc1 + [NH]CB(O)O	4.301
C-N	N#Cc1ccc(CC([NH])=O)cc1 + [CH2]B(O)O	4.118
C-H	N#Cc1ccc(CC(=O)N[CH]B(O)O)cc1 + [H] (hydrogen atom)	3.786
C-H	N#Cc1ccc([CH]C(=O)NCB(O)O)cc1 + [H] (hydrogen atom)	3.704
C-C	[CH2]c1ccc(C#N)cc1 + O=[C]NCB(O)O	3.337

## NC(=O)CC(=O)NCC(=O)O

bond	radicals formed	bond dissociation enthalpy (eV)
N-H	[NH]C(=O)CC(=O)NCC(=O)O + [H] (hydrogen atom)	4.988
O-H	NC(=O)CC(=O)NCC([O])=O + [H] (hydrogen atom)	4.816
N-H	NC(=O)CC(=O)[N]CC(=O)O + [H] (hydrogen atom)	4.810
C-O	NC(=O)CC(=O)NC[C]=O + [OH] (hydroxyl radical)	4.791
C-N	[NH2] (amino radical) + O=[C]CC(=O)NCC(=O)O	4.428
C-N	NC(=O)C[C]=O + [NH]CC(=O)O	4.328
C-N	[NH]C(=O)CC(N)=O + [CH2]C(=O)O	4.089
C-H	NC(=O)[CH]C(=O)NCC(=O)O + [H] (hydrogen atom)	4.034
C-C	[CH2]C(N)=O + O=[C]NCC(=O)O	3.793
C-C	N[C]=O + [CH2]C(=O)NCC(=O)O	3.722
C-C	[CH2]NC(=O)CC(N)=O + O=[C]O	3.720
C-H	NC(=O)CC(=O)N[CH]C(=O)O + [H] (hydrogen atom)	3.691

## NC(=O)CC(=O)NCC(F)(F)F

bond	radicals formed	bond dissociation enthalpy (eV)
C-F	NC(=O)CC(=O)NC[C](F)F + [F] (fluorine atom)	5.545
N-H	[NH]C(=O)CC(=O)NCC(F)(F)F + [H] (hydrogen atom)	4.967
N-H	NC(=O)CC(=O)[N]CC(F)(F)F + [H] (hydrogen atom)	4.839
C-N	[NH2] (amino radical) + O=[C]CC(=O)NCC(F)(F)F	4.421
C-N	NC(=O)C[C]=O + [NH]CC(F)(F)F	4.346
C-N	[NH]C(=O)CC(N)=O + [CH2]C(F)(F)F	4.308
C-H	NC(=O)CC(=O)N[CH]C(F)(F)F + [H] (hydrogen atom)	4.166
C-H	NC(=O)[CH]C(=O)NCC(F)(F)F + [H] (hydrogen atom)	4.043
C-C	[CH2]NC(=O)CC(N)=O + F[C](F)F	4.008
C-C	[CH2]C(N)=O + O=[C]NCC(F)(F)F	3.815
C-C	N[C]=O + [CH2]C(=O)NCC(F)(F)F	3.735

## NC(=O)CC(=O)NCCO

bond	radicals formed	bond dissociation enthalpy (eV)
N-H	[NH]C(=O)CC(=O)NCCO + [H] (hydrogen atom)	4.963
N-H	NC(=O)CC(=O)[N]CCO + [H] (hydrogen atom)	4.748
O-H	NC(=O)CC(=O)NCC[O] + [H] (hydrogen atom)	4.610
C-N	[NH2] (amino radical) + O=[C]CC(=O)NCCO	4.413
C-N	[NH]C(=O)CC(N)=O + [CH2]CO	4.363
C-N	NC(=O)C[C]=O + [NH]CCO	4.331
C-O	[CH2]CNC(=O)CC(N)=O + [OH] (hydroxyl radical)	4.190
C-H	NC(=O)CC(=O)N[CH]CO + [H] (hydrogen atom)	4.095
C-H	NC(=O)[CH]C(=O)NCCO + [H] (hydrogen atom)	4.030
C-H	NC(=O)CC(=O)NC[CH]O + [H] (hydrogen atom)	4.022
C-C	[CH2]C(N)=O + O=[C]NCCO	3.801
C-C	N[C]=O + [CH2]C(=O)NCCO	3.735
C-C	[CH2]NC(=O)CC(N)=O + [CH2]O	3.558

## NC(=O)CC(=O)NCCc1ccccc1

bond	radicals formed	bond dissociation enthalpy (eV)
N-H	[NH]C(=O)CC(=O)NCCc1ccccc1 + [H] (hydrogen atom)	5.003
C-H	NC(=O)CC(=O)NCCc1c[c]ccc1 + [H] (hydrogen atom)	4.904
C-H	NC(=O)CC(=O)NCCc1cc[c]cc1 + [H] (hydrogen atom)	4.899
C-H	NC(=O)CC(=O)NCCc1[c]cccc1 + [H] (hydrogen atom)	4.873
N-H	NC(=O)CC(=O)[N]CCc1ccccc1 + [H] (hydrogen atom)	4.761
C-C	[CH2]CNC(=O)CC(N)=O + [c]1ccccc1 (phenyl radical)	4.562
C-N	[NH2] (amino radical) + O=[C]CC(=O)NCCc1ccccc1	4.432
C-N	NC(=O)C[C]=O + [NH]CCc1ccccc1	4.403
C-N	[NH]C(=O)CC(N)=O + [CH2]Cc1ccccc1	4.377
C-H	NC(=O)CC(=O)N[CH]Cc1ccccc1 + [H] (hydrogen atom)	4.081
C-H	NC(=O)[CH]C(=O)NCCc1ccccc1 + [H] (hydrogen atom)	4.051
C-H	NC(=O)CC(=O)NC[CH]c1ccccc1 + [H] (hydrogen atom)	3.920
C-C	[CH2]C(N)=O + O=[C]NCCc1ccccc1	3.804
C-C	N[C]=O + [CH2]C(=O)NCCc1ccccc1	3.762
C-C	[CH2]NC(=O)CC(N)=O + [CH2]c1ccccc1 (benzyl radical)	3.165

## NC(=O)CC(=O)NCCl

bond	radicals formed	bond dissociation enthalpy (eV)
N-H	[NH]C(=O)CC(=O)NCCl + [H] (hydrogen atom)	4.978
N-H	NC(=O)CC(=O)[N]CCl + [H] (hydrogen atom)	4.855
C-N	[NH2] (amino radical) + O=[C]CC(=O)NCCl	4.427
C-N	NC(=O)C[C]=O + [NH]CCl	4.292
C-N	[NH]C(=O)CC(N)=O + [CH2]Cl	4.210
C-H	NC(=O)CC(=O)N[CH]Cl + [H] (hydrogen atom)	4.114
C-H	NC(=O)[CH]C(=O)NCCl + [H] (hydrogen atom)	4.040
C-C	[CH2]C(N)=O + O=[C]NCCl	3.816
C-C	N[C]=O + [CH2]C(=O)NCCl	3.797
C-Cl	[CH2]NC(=O)CC(N)=O + [Cl] (chlorine atom)	3.377